Calculated reaction thermochemistry (isolated molecules, 298.15 K, machine-learned potential, ±0.02 eV)

reaction: type | ΔH (eV)
CC(CCF)=NO + methane (C) ⇌ CCC(C)=NO + fluoromethane (CF): exchange of groups with methane | 0.259
CC(CCF)=NO + chlorine (ClCl) ⇌ ON=C(CCl)CCF + hydrogen chloride (Cl): chlorination of a saturated carbon | -1.154
CC(CCF)=NO + methane (C) ⇌ CC=NO + CCCF: exchange of groups with methane | 0.297
CC(CCF)=NO + hydrogen ([H][H]) ⇌ CC(CCF)NO: hydrogenation of the C=N bond | -0.503
CC(CCF)=NO + chlorine (ClCl) ⇌ CC(=NO)C(Cl)CF + hydrogen chloride (Cl): chlorination of a saturated carbon | -1.205